# Computed interaction energies (isolated molecules, molecules kept rigid in the shapes that they have in contact, zero with the same shapes far apart, from a machine-learned potential, ±0.004 eV)

## C[SiH2]C(=O)O and dimethyl sulfide (CSC), H···S

{"distance_angstrom": 1.86, "energy_ev": -0.117}
{"distance_angstrom": 2.06, "energy_ev": -0.285}
{"distance_angstrom": 2.26, "energy_ev": -0.323}
{"distance_angstrom": 2.46, "energy_ev": -0.303}
{"distance_angstrom": 2.66, "energy_ev": -0.262}
{"distance_angstrom": 2.96, "energy_ev": -0.197}
{"distance_angstrom": 3.26, "energy_ev": -0.143}
{"distance_angstrom": 3.76, "energy_ev": -0.082}
{"distance_angstrom": 4.26, "energy_ev": -0.048}
{"distance_angstrom": 5.26, "energy_ev": -0.019}
{"distance_angstrom": 6.26, "energy_ev": -0.008}
{"distance_angstrom": 8.26, "energy_ev": -0.002}

## CC#C/C=C/P and benzonitrile (N#Cc1ccccc1), P···C

{"distance_angstrom": 3.50, "energy_ev": -0.141}
{"distance_angstrom": 3.70, "energy_ev": -0.202}
{"distance_angstrom": 3.90, "energy_ev": -0.218}
{"distance_angstrom": 4.10, "energy_ev": -0.209}
{"distance_angstrom": 4.30, "energy_ev": -0.189}
{"distance_angstrom": 4.60, "energy_ev": -0.153}
{"distance_angstrom": 4.90, "energy_ev": -0.119}
{"distance_angstrom": 5.40, "energy_ev": -0.075}
{"distance_angstrom": 5.90, "energy_ev": -0.046}
{"distance_angstrom": 6.90, "energy_ev": -0.019}
{"distance_angstrom": 7.90, "energy_ev": -0.008}
{"distance_angstrom": 9.90, "energy_ev": -0.001}

## N#CC#[N+][O-] and uracil (O=c1cc[nH]c(=O)[nH]1), C···O

{"distance_angstrom": 2.60, "energy_ev": -0.083}
{"distance_angstrom": 2.80, "energy_ev": -0.268}
{"distance_angstrom": 3.00, "energy_ev": -0.308}
{"distance_angstrom": 3.20, "energy_ev": -0.288}
{"distance_angstrom": 3.40, "energy_ev": -0.248}
{"distance_angstrom": 3.70, "energy_ev": -0.186}
{"distance_angstrom": 4.00, "energy_ev": -0.137}
{"distance_angstrom": 4.50, "energy_ev": -0.082}
{"distance_angstrom": 5.00, "energy_ev": -0.051}
{"distance_angstrom": 6.00, "energy_ev": -0.022}
{"distance_angstrom": 7.00, "energy_ev": -0.011}
{"distance_angstrom": 9.00, "energy_ev": -0.003}

## nitromethane (C[N+](=O)[O-]) and carbon dioxide (O=C=O), O···C

{"distance_angstrom": 2.59, "energy_ev": -0.066}
{"distance_angstrom": 2.79, "energy_ev": -0.123}
{"distance_angstrom": 2.99, "energy_ev": -0.136}
{"distance_angstrom": 3.19, "energy_ev": -0.128}
{"distance_angstrom": 3.39, "energy_ev": -0.112}
{"distance_angstrom": 3.69, "energy_ev": -0.087}
{"distance_angstrom": 3.99, "energy_ev": -0.064}
{"distance_angstrom": 4.49, "energy_ev": -0.039}
{"distance_angstrom": 4.99, "energy_ev": -0.025}
{"distance_angstrom": 5.99, "energy_ev": -0.011}
{"distance_angstrom": 6.99, "energy_ev": -0.006}
{"distance_angstrom": 8.99, "energy_ev": -0.002}

## NC1=CCCC1 and acetic acid (CC(=O)O), N···H

{"distance_angstrom": 1.41, "energy_ev": -0.175}
{"distance_angstrom": 1.61, "energy_ev": -0.437}
{"distance_angstrom": 1.81, "energy_ev": -0.494}
{"distance_angstrom": 2.01, "energy_ev": -0.464}
{"distance_angstrom": 2.21, "energy_ev": -0.402}
{"distance_angstrom": 2.51, "energy_ev": -0.304}
{"distance_angstrom": 2.81, "energy_ev": -0.222}
{"distance_angstrom": 3.31, "energy_ev": -0.130}
{"distance_angstrom": 3.81, "energy_ev": -0.078}
{"distance_angstrom": 4.81, "energy_ev": -0.031}
{"distance_angstrom": 5.81, "energy_ev": -0.014}
{"distance_angstrom": 7.81, "energy_ev": -0.004}

## acetic acid (CC(=O)O) and tetrahydrofuran (C1CCOC1), H···O

{"distance_angstrom": 1.28, "energy_ev": -0.100}
{"distance_angstrom": 1.48, "energy_ev": -0.460}
{"distance_angstrom": 1.68, "energy_ev": -0.534}
{"distance_angstrom": 1.88, "energy_ev": -0.496}
{"distance_angstrom": 2.08, "energy_ev": -0.422}
{"distance_angstrom": 2.38, "energy_ev": -0.310}
{"distance_angstrom": 2.68, "energy_ev": -0.222}
{"distance_angstrom": 3.18, "energy_ev": -0.127}
{"distance_angstrom": 3.68, "energy_ev": -0.076}
{"distance_angstrom": 4.68, "energy_ev": -0.032}
{"distance_angstrom": 5.68, "energy_ev": -0.015}
{"distance_angstrom": 7.68, "energy_ev": -0.005}